Computed reaction thermochemistry (gas phase, 298.15 K, from a machine-learned potential, ±0.9 kcal/mol)

reaction: type, heat of reaction (kcal/mol), Gibbs energy of reaction (kcal/mol), log10 K
CN(c1ccsc1)C1CCCC1 + chlorine (ClCl) -> CN(c1cscc1Cl)C1CCCC1 + hydrogen chloride (Cl): chlorination of the aromatic ring, -27.2, -26.7, 19.6
CN(c1ccsc1)C1CCCC1 + chlorine (ClCl) -> CN(c1csc(Cl)c1)C1CCCC1 + hydrogen chloride (Cl): chlorination of the aromatic ring, -25.7, -25.1, 18.4
CN(c1cnc[nH]1)c1nnns1 + nitric acid (O[N+](=O)[O-]) -> CN(c1nnns1)c1[nH]cnc1[N+](=O)[O-] + water (O): nitration of the aromatic ring with nitric acid, -25.5, -23.3, 17.1
CN(c1cnc[nH]1)c1nnns1 + chlorine (ClCl) -> CN(c1cnc(Cl)[nH]1)c1nnns1 + hydrogen chloride (Cl): chlorination of the aromatic ring, -26.9, -26.4, 19.4
CN(c1cncc(C#N)c1)C1CCCS1 + nitric acid (O[N+](=O)[O-]) -> CN(c1cnc([N+](=O)[O-])c(C#N)c1)C1CCCS1 + water (O): nitration of the aromatic ring with nitric acid, -24.3, -22.7, 16.7
CN(c1cncc(C#N)c1)C1CCCS1 + hydrogen peroxide (OO) -> CN(c1cncc(C#N)c1)C1CCCS1=O + water (O): oxidation of the sulfur atom with hydrogen peroxide, -49.7, -47.7, 35.0
CN(c1cncc(C(F)F)c1)c1cccc2cncnc12 + chlorine (ClCl) -> FC(F)c1cncc(N(CCl)c2cccc3cncnc23)c1 + hydrogen chloride (Cl): chlorination of a saturated carbon, -32.4, -31.6, 23.2
CN(c1cncc(C(F)F)c1)c1cccc2cncnc12 + nitric acid (O[N+](=O)[O-]) -> CN(c1cncc(C(F)F)c1)c1c([N+](=O)[O-])ccc2cncnc12 + water (O): nitration of the aromatic ring with nitric acid, -25.0, -23.3, 17.1